Reaction enthalpies from bond strengths (calculated, gas phase, 298.15 K, bond dissociation enthalpies in kJ/mol, from a machine-learned potential, ±3 kJ/mol)

Nc1ccc(-c2cc([N+](=O)[O-])no2)cc1 + F → NF + O=[N+]([O-])c1cc(-c2ccccc2)on1: ΔH 248 kJ/mol
  broken: N-C in Nc1ccc(-c2cc([N+](=O)[O-])no2)cc1 444, F-H in F 570
  formed: N-F in NF 292, C-H in O=[N+]([O-])c1cc(-c2ccccc2)on1 474